## Bond lengths and angles of CS(=O)(=O)C1(NS(=O)(=O)[C@@H]2CCC[C@@H](/C=N/O)C2)CCOCC1, computed (isolated molecules, atoms numbered as in the SMILES, hydrogens last)

bond,length (Å)
C1-S2,1.765
S2=O3,1.438
S2=O4,1.437
S2-C5,1.832
C5-N6,1.456
N6-S7,1.633
S7=O8,1.431
S7=O9,1.429
S7-C10,1.776
C10-C11,1.525
C11-C12,1.529
C12-C13,1.527
C13-C14,1.536
C14-C15,1.505
C15=N16,1.274
N16-O17,1.389
C14-C18,1.530
C5-C19,1.531
C19-C20,1.523
C20-O21,1.423
O21-C22,1.425
C22-C23,1.520
C23-C5,1.540
C18-C10,1.524

angle,value (degrees)
C1-S2-O3,108.3
C1-S2-O4,107.9
C1-S2-C5,105.7
O3-S2-O4,119.3
O3-S2-C5,108.9
O4-S2-C5,105.9
S2-C5-N6,104.6
S2-C5-C19,112.0
S2-C5-C23,107.4
N6-C5-C19,114.0
N6-C5-C23,108.0
C19-C5-C23,110.4
C5-N6-S7,131.3
N6-S7-O8,108.7